Proton affinities (computed, gas phase, 298.15 K, ±1.9 kJ/mol)

**O=C=NCCCO**

ion formed: atom; proton affinity (kJ/mol)
O=C=[NH+]CCCO: N; 834
O=C=NCCC[OH2+]: O; 827
OCCCN=C=[OH+]: O; 760

**CCC1(C)OCCO1**

CCC1(C)OCC[OH+]1: O; 827

**NNC1CCCCN1**

NNC1CCCC[NH2+]1: N; 986
[NH3+]NC1CCCCN1: N; 931
N[NH2+]C1CCCCN1: N; 929

**Cc1ccnc(C)c1C**

Cc1cc[nH+]c(C)c1C: N; 975